Conformers (calculated, isolated molecules, atoms numbered as in the SMILES, hydrogens last, from a machine-learned potential, ±0.004 eV)

**COC1(CCO)CCCC1**

| conformer | shape | ΔE (eV) |
| --- | --- | --- |
| 1 | C1-O2-C3-C4 -74°; O2-C3-C4-C5 -60°; C3-C4-C5-O6 65°; C4-C5-O6-H18 -47°; hydrogen bond O6-H···O2 1.98 Å | 0.000 |
| 2 | C1-O2-C3-C4 -173°; O2-C3-C4-C5 63°; C3-C4-C5-O6 -71°; C4-C5-O6-H18 39°; hydrogen bond O6-H···O2 1.94 Å | 0.046 |
| 3 | C1-O2-C3-C4 66°; O2-C3-C4-C5 52°; C3-C4-C5-O6 180°; C4-C5-O6-H18 179° | 0.103 |
| 4 | C1-O2-C3-C4 -67°; O2-C3-C4-C5 -54°; C3-C4-C5-O6 -177°; C4-C5-O6-H18 -65° | 0.122 |
| 5 | C1-O2-C3-C4 -65°; O2-C3-C4-C5 -53°; C3-C4-C5-O6 -76°; C4-C5-O6-H18 175° | 0.127 |

**OC[N@]1C[C@H]1[SiH3]**

| conformer | shape | ΔE (eV) |
| --- | --- | --- |
| 1 | H7-O1-C2-N3 53°; O1-C2-N3-C4 153° | 0.000 |
| 2 | H7-O1-C2-N3 -53°; O1-C2-N3-C4 -88° | 0.001 |
| 3 | H7-O1-C2-N3 166°; O1-C2-N3-C4 149° | 0.142 |
| 4 | H7-O1-C2-N3 -166°; O1-C2-N3-C4 -85° | 0.149 |

**C=C[C@H]1C[C@H]2CCCCC[C@H]2N1**

| conformer | shape | ΔE (eV) |
| --- | --- | --- |
| 1 | C1-C2-C3-C4 120° | 0.000 |
| 2 | C1-C2-C3-C4 10° | 0.008 |
| 3 | C1-C2-C3-C4 119° | 0.022 |
| 4 | C1-C2-C3-C4 -109° | 0.030 |
| 5 | C1-C2-C3-C4 -109° | 0.072 |

**C=C[C@H]1C[C@H]2CCCCC[C@@H]2N1**

| conformer | shape | ΔE (eV) |
| --- | --- | --- |
| 1 | C1-C2-C3-C4 118° | 0.000 |
| 2 | C1-C2-C3-C4 127° | 0.022 |
| 3 | C1-C2-C3-C4 -121° | 0.036 |
| 4 | C1-C2-C3-C4 -119° | 0.037 |
| 5 | C1-C2-C3-C4 125° | 0.042 |

**C=C[C@H]1C[C@@H]2CCCCC[C@@H]2N1**

| conformer | shape | ΔE (eV) |
| --- | --- | --- |
| 1 | C1-C2-C3-C4 -113° | 0.000 |
| 2 | C1-C2-C3-C4 128° | 0.003 |
| 3 | C1-C2-C3-C4 11° | 0.040 |
| 4 | C1-C2-C3-C4 -111° | 0.063 |
| 5 | C1-C2-C3-C4 115° | 0.079 |

**C=Cc1cccc2ncc3nncnc3c12**

| conformer | shape | ΔE (eV) |
| --- | --- | --- |
| 1 | C1-C2-C3-C4 42° | 0.000 |
| 2 | C1-C2-C3-C4 1° | 0.072 |